Relaxed molecules, calculated positions (Å). Atoms in no particular order

28
C12H14O2
H -0.237 1.730 5.202
C 0.278 1.093 4.506
H 0.392 1.899 -1.409
H -3.223 0.166 -2.229
H 1.532 1.583 -2.725
H 2.339 -0.941 2.987
C -2.770 -0.542 -2.905
H -0.528 -1.678 -0.903
C 0.501 0.135 2.548
C 0.580 1.285 -2.290
C 1.408 0.352 4.583
H -1.129 -1.780 -3.339
C 1.672 -0.943 -2.034
C -1.576 -1.071 -2.652
C 1.557 -0.276 3.305
H 2.053 0.262 5.439
H 1.645 -1.985 -1.740
C 0.597 -0.164 -1.920
H -3.314 -0.821 -3.796
O -1.447 0.143 -0.630
H -0.219 1.492 -3.004
O -0.292 0.974 3.274
H 0.781 -0.826 0.650
C 0.119 -0.166 1.187
C -0.722 -0.753 -1.458
H 2.604 -0.561 -2.429
H -1.622 1.036 1.160
C -0.978 0.358 0.621

SMILES: C=C[C@H](O/C=C/c1ccco1)C(=C)C

26
C11H11NO3
H -3.849 1.118 3.618
C -1.862 1.003 2.871
C 2.177 0.282 -2.194
O -1.410 -0.846 0.754
H -2.706 0.191 4.643
H 4.164 -0.743 -3.491
C 1.147 0.641 -1.340
C 0.650 -1.679 -0.955
H 1.882 -3.090 -1.990
O -0.730 1.099 3.291
C 1.675 -2.045 -1.804
H -1.325 1.985 -0.435
C -3.012 0.423 3.628
N 3.450 -1.430 -3.324
C 0.369 -0.331 -0.708
H 3.816 -2.360 -3.217
H -3.335 -0.483 3.115
O -3.245 2.035 1.228
H -0.149 1.956 0.898
H 0.953 1.691 -1.170
C -1.034 1.474 0.481
H 2.768 1.047 -2.681
H 0.048 -2.429 -0.464
C 2.456 -1.065 -2.435
C -2.166 1.549 1.473
C -0.732 0.010 0.211

SMILES: CC(=O)C(=O)CC(=O)c1ccc(N)cc1

21
C7H9BF2O2
O -2.088 0.480 2.601
H 2.507 -0.439 -0.153
C -0.281 1.110 -0.650
H -2.103 0.091 -0.317
H -1.147 -1.609 1.330
H 1.029 -2.339 0.642
C 0.933 0.710 -1.031
H -2.445 1.018 3.309
F 2.464 -2.586 -1.524
C 1.851 -1.422 -1.871
C -1.182 0.315 0.245
H 0.968 -1.667 -2.461
H 1.532 1.347 -1.668
H -0.643 2.076 -0.978
O -1.827 2.510 1.327
C 0.645 -1.392 0.285
B -1.718 1.157 1.476
C -0.568 -0.987 0.661
C 1.536 -0.606 -0.633
H -2.184 2.979 2.081
F 2.722 -0.748 -2.670

SMILES: OB(O)[C@@H]1C=C[C@@H](C(F)F)C=C1

27
C11H13FO2
H -0.922 -2.390 -1.726
H -0.167 0.293 2.342
C 0.483 -1.194 -0.616
H -2.338 -0.778 1.979
H 0.573 1.611 -1.339
H 3.050 3.487 -1.580
H 2.318 0.238 1.795
H 1.723 3.280 -2.835
C -1.772 -1.654 0.091
C -0.321 -0.297 1.448
H 3.029 2.144 0.430
F 1.162 2.444 1.110
H -3.747 -2.559 1.677
H 2.817 -0.243 0.176
C 2.033 0.263 0.742
C -0.741 -1.800 -0.839
O -2.938 -2.284 -0.214
H 1.273 -1.307 -1.347
C 2.033 1.717 0.300
C 2.255 2.875 -1.986
H -4.841 -2.675 0.283
C -4.002 -2.134 0.705
H -4.271 -1.084 0.829
O 2.562 1.477 -2.080
C 0.715 -0.430 0.532
C 1.593 1.904 -1.121
C -1.561 -0.901 1.241

SMILES: COc1ccc(C[C@H](F)[C@H]2CO2)cc1

22
C5H14N2O
H -2.143 -1.083 0.121
H -0.641 0.221 1.420
H 1.600 1.047 2.048
H 0.632 -0.654 -0.996
H 0.442 -1.072 1.866
H 1.049 -2.681 0.370
N 0.143 -2.493 -0.036
H 0.115 -2.974 -0.927
H -1.232 0.789 -1.932
H -2.658 0.776 -1.167
C -1.466 -0.824 -0.694
H 1.986 2.560 0.211
H -0.742 1.986 0.053
O -0.023 2.533 0.408
H 1.170 1.506 -0.930
C 1.172 1.843 0.113
C 0.250 -0.320 1.099
C 1.416 0.662 1.044
N -1.673 0.586 -1.043
C -0.039 -1.051 -0.220
H -1.684 -1.501 -1.527
H 2.327 0.147 0.722

SMILES: NC[C@H](N)CCCO

19
C6H9F2NO
H 3.753 0.122 0.774
C 1.732 -0.301 0.290
C -1.510 1.018 -0.842
C -2.374 -0.937 0.639
C -0.465 0.721 0.193
H -0.895 -1.109 -0.929
O 1.322 -1.199 1.001
H -1.181 1.176 -1.858
F -3.402 -1.491 -0.059
H -0.654 1.085 1.195
C 3.182 -0.176 -0.103
H -1.965 -1.698 1.300
C -1.361 -0.371 -0.294
H -2.360 1.600 -0.524
N 0.901 0.664 -0.207
F -2.911 0.046 1.416
H 1.303 1.453 -0.679
H 3.540 -1.154 -0.416
H 3.348 0.546 -0.899

SMILES: CC(=O)N[C@H]1C[C@@H]1C(F)F